# Calculated reaction enthalpies from bond strengths (gas phase, 298.15 K, bond dissociation enthalpies in kJ/mol, ±2 kJ/mol)

CC(=O)OC1C=COC=C1 + hydrogen chloride (Cl) -> chloromethane (CCl) + O=COC1C=COC=C1; broken C-C in CC(=O)OC1C=COC=C1 388.4, Cl-H in hydrogen chloride (Cl) 431.1; formed C-Cl in chloromethane (CCl) 349.7, C-H in O=COC1C=COC=C1 408.3; ΔH 819.5 - 758.0 = 61.5 kJ/mol

CC1C=COC=C1 + chlorine (ClCl) -> ClCC1C=COC=C1 + hydrogen chloride (Cl); broken C-H in CC1C=COC=C1 427.8, Cl-Cl in chlorine (ClCl) 242.0; formed C-Cl in ClCC1C=COC=C1 359.3, H-Cl in hydrogen chloride (Cl) 431.1; ΔH 669.8 - 790.4 = -120.6 kJ/mol

CCC1C=COC=C1 + hydrogen chloride (Cl) -> ClC1C=COC=C1 + ethane (CC); broken C-C in CCC1C=COC=C1 265.3, Cl-H in hydrogen chloride (Cl) 431.1; formed C-Cl in ClC1C=COC=C1 256.4, C-H in ethane (CC) 422.8; ΔH 696.4 - 679.2 = 17.2 kJ/mol

CN(C)C1C=COC=C1 + methane (C) -> trimethylamine (CN(C)C) + C1=COC=CC1; broken N-C in CN(C)C1C=COC=C1 230.6, C-H in methane (C) 438.0; formed N-C in trimethylamine (CN(C)C) 329.9, C-H in C1=COC=CC1 310.5; ΔH 668.6 - 640.4 = 28.2 kJ/mol

COC(=O)C1C=COC=C1 + chlorine (ClCl) -> hydrogen chloride (Cl) + O=C(OCCl)C1C=COC=C1; broken H-C in COC(=O)C1C=COC=C1 416.6, Cl-Cl in chlorine (ClCl) 242.0; formed H-Cl in hydrogen chloride (Cl) 431.1, C-Cl in O=C(OCCl)C1C=COC=C1 345.7; ΔH 658.6 - 776.8 = -118.2 kJ/mol